Geometry, calculated (isolated molecules, Å, at the energy minimum)

35
C11H16N4O2S2
C 1.7041 0.1983 -2.0665
H -2.4348 1.3397 1.2862
C 3.4129 -0.6692 1.0074
H -2.5852 -0.9137 0.0717
H -3.8866 1.8361 0.4273
H 3.6881 0.3063 1.3784
H -3.3865 1.6389 -2.5427
O -0.7280 0.9442 -0.7035
C -2.9744 0.0171 -0.3435
C -0.1413 -0.2657 1.2770
C -2.4383 1.8283 -2.0410
O 5.0050 -2.0973 2.2378
N 0.3132 0.6367 2.1273
C 2.3791 -0.9187 0.0680
H 2.7364 0.4460 -2.3094
C 3.9951 -1.8509 1.3798
N -0.8152 -1.3326 1.8118
H -1.7406 -0.1965 -2.0785
S -0.1291 0.1298 3.5944
C -3.3322 0.9714 0.7887
S 3.2305 -3.1473 0.5635
C -1.9598 0.5789 -1.3341
H -3.8710 -0.2520 -0.9069
H -0.2612 -1.0782 -0.6679
H 1.4754 -0.7704 -2.5095
C 0.0439 -0.1318 -0.2121
H -2.5759 2.6388 -1.3279
N 2.1717 -2.1815 -0.2556
H 1.7674 1.1029 -0.1097
H -1.7069 2.1462 -2.7810
H 1.0522 0.9544 -2.4984
N -0.8919 -1.2527 3.1018
C 1.5106 0.1399 -0.5554
H 5.3220 -1.2627 2.5919
H -3.9488 0.4672 1.5307
SMILES: CC[C@@H](C)O[C@H](c1nnsn1)[C@H](C)c1cc(O)sn1